# Computed enthalpies of isomers (isolated molecules, 298.15 K)

## C7H9N3O (±0.9 kJ/mol)

| isomer | enthalpy above the lowest of these (kJ/mol) |
| --- | --- |
| Nc1ccc(/C=N\O)c(N)c1 | 19.8 |
| Nc1ccc(/C=N/O)c(N)c1 | 0.0 |

## C4HF3N4 (±2 kJ/mol)

| isomer | enthalpy above the lowest of these (kJ/mol) |
| --- | --- |
| N#Cc1nc(C(F)(F)F)n[nH]1 | 0.0 |
| C#Cn1nnnc1C(F)(F)F | 301.3 |
| N#Cn1ncnc1C(F)(F)F | 72.5 |
| N#Cc1nn[nH]c1C(F)(F)F | 65.6 |

## C6H11FO2 (±1.7 kJ/mol)

| isomer | enthalpy above the lowest of these (kJ/mol) |
| --- | --- |
| O=C(CCF)CCCO | 0.0 |
| OCC/C=C/[C@@H](O)CF | 65.4 |